Calculated conformers (isolated molecules, atoms numbered as in the SMILES, hydrogens last, ±0.4 kJ/mol)

O=C(/C=C/S)OCCl

conformer	shape	energy above the lowest (kJ/mol)
1	O1-C2-C3-C4 0°; C3-C4-S5-H11 0°; O1-C2-O6-C7 -3°; C2-O6-C7-Cl8 -86°	0.0
2	O1-C2-C3-C4 0°; C3-C4-S5-H11 0°; O1-C2-O6-C7 0°; C2-O6-C7-Cl8 180°	6.7
3	O1-C2-C3-C4 0°; C3-C4-S5-H11 -180°; O1-C2-O6-C7 0°; C2-O6-C7-Cl8 -180°	7.7
4	O1-C2-C3-C4 180°; C3-C4-S5-H11 0°; O1-C2-O6-C7 0°; C2-O6-C7-Cl8 -180°	8.3
5	O1-C2-C3-C4 180°; C3-C4-S5-H11 -180°; O1-C2-O6-C7 0°; C2-O6-C7-Cl8 180°	9.6

O=C(/C=C/S)OCc1ccc(C(F)(F)F)cc1

conformer	shape	energy above the lowest (kJ/mol)
1	O1-C2-C3-C4 0°; C3-C4-S5-H20 0°; O1-C2-O6-C7 2°; C2-O6-C7-C8 86°; O6-C7-C8-C9 83°	0.0
2	O1-C2-C3-C4 0°; C3-C4-S5-H20 0°; O1-C2-O6-C7 2°; C2-O6-C7-C8 86°; O6-C7-C8-C9 84°	0.0
3	O1-C2-C3-C4 0°; C3-C4-S5-H20 -179°; O1-C2-O6-C7 2°; C2-O6-C7-C8 85°; O6-C7-C8-C9 83°	0.9
4	O1-C2-C3-C4 -177°; C3-C4-S5-H20 0°; O1-C2-O6-C7 3°; C2-O6-C7-C8 85°; O6-C7-C8-C9 84°	2.5
5	O1-C2-C3-C4 -1°; C3-C4-S5-H20 0°; O1-C2-O6-C7 0°; C2-O6-C7-C8 180°; O6-C7-C8-C9 89°	3.3